**Electron affinities of radicals, calculated (isolated molecules, 298.15 K, machine-learned potential, ±1.8 kJ/mol)**

radical: anion, electron affinity (kJ/mol)
CC(=O)[CH]C1C=C1: CC(=O)[CH-]C1C=C1, 155
[CH2]C(=O)CC1C=C1: [CH2-]C(=O)CC1C=C1, 175